Computed proton affinities of C=CCOC(C)=O (isolated molecules, 298.15 K, ±1.8 kJ/mol):

ion formed: atom | proton affinity (kJ/mol)
C=CCOC(C)=[OH+]: O | 832.7
C=CC[OH+]C(C)=O: O | 759.1